Calculated forces (±0.014 nN), one bond to hydrogen stretched or pressed. Atoms in the order of the SMILES, hydrogens last

molecule	bond	relaxed length (pm)	length (pm)	force on H, away from its neighbour (nN)	energy above the relaxed shape (zJ)
Cc1ccc(CC#N)o1	C1–H11	109.0	130.8	-6.304	84